Calculated geometry (gas phase, Å, at the energy minimum)

**C[P@](CCl)/C(=N/O)[C@@]1(B(O)O)[C@@H](CO)[C@@H](CCO)N1C(C)(C)C, C13H27BClN2O5P**

Rotational constants (GHz): 0.255, 0.186, 0.168

50
C13H27BClN2O5P
O 2.692 1.300 2.654
H -2.624 3.387 -1.084
H -0.626 0.829 2.137
H -0.017 -3.163 -2.480
C 0.428 -2.098 -0.671
H 2.558 2.456 0.928
H -2.443 1.376 -2.515
C 0.772 -0.583 1.301
P -2.107 1.160 -0.089
H 3.274 0.501 -1.340
H -1.258 -3.011 0.335
H 0.408 0.034 3.308
C 0.730 0.512 -0.541
H -2.386 3.477 0.670
C -2.674 0.626 -1.755
O 2.790 0.581 -2.162
H 2.625 0.065 0.431
C 1.924 -2.396 -0.838
H -2.736 0.106 3.152
C 1.965 1.754 1.515
H 2.463 -2.314 0.106
O 1.234 3.014 -1.075
H 2.392 -1.739 -1.568
C -0.189 -3.178 0.217
C -0.355 1.579 -0.502
O -2.232 -0.569 3.612
H -2.216 -0.324 -2.015
N 0.118 -0.789 -0.038
H -1.333 -2.138 -1.919
H 2.049 -3.419 -1.194
H 1.244 3.904 -1.437
N -0.135 2.810 -0.787
H -0.922 -2.021 3.127
B 1.445 0.649 -1.988
H 0.267 -3.213 1.206
H -3.754 0.489 -1.719
H 1.044 2.259 1.817
C -1.303 -1.104 2.680
H -0.211 0.894 -2.993
H 2.910 2.059 3.198
C -0.252 -2.197 -2.032
H 1.328 -1.455 1.643
C 1.668 0.517 0.706
O 0.732 0.812 -3.137
C -0.175 -0.130 2.400
H 0.081 -1.429 -2.726
H -1.805 -1.361 1.746
C -2.791 2.878 -0.140
Cl -4.560 2.757 0.106
H -0.040 -4.152 -0.249

**C[P@](CCl)/C(=N\O)[C@]1(B(O)O)[C@H](CO)[C@H](CCO)N1C(C)(C)C, C13H27BClN2O5P**

Rotational constants (GHz): 0.301, 0.165, 0.135

50
C13H27BClN2O5P
H -0.437 0.403 4.122
H 4.422 2.421 0.329
H 1.668 -0.384 -1.787
H 2.217 -1.387 2.341
H -1.686 -2.662 -3.661
H -0.729 -1.974 3.372
H -0.222 -3.984 -1.283
O -2.961 0.104 0.742
H 2.188 0.224 3.089
H -1.512 -1.594 1.838
C 3.335 2.481 0.406
C -0.548 -1.714 2.329
C 1.116 0.512 -2.085
C 2.729 1.096 0.400
H 2.309 2.064 -2.096
H 1.456 -1.139 3.922
H -4.354 -1.893 -2.544
O -1.986 2.204 0.528
O 1.951 1.443 -2.742
B -1.880 0.854 0.379
H -0.013 -2.527 1.843
H 3.103 0.564 1.272
O -0.769 -3.256 -1.588
H -0.038 2.048 -1.195
Cl -2.749 -1.128 -5.095
C -0.956 -1.111 -0.979
C -0.564 0.102 -0.153
H 3.254 4.042 -0.793
H -4.057 -1.583 -0.824
C 1.204 1.133 0.443
H -3.217 -2.925 -1.639
C -0.438 0.669 3.064
H -1.477 0.792 2.766
N -0.337 -2.206 -0.757
C -1.664 -1.583 -3.744
C 1.624 -0.697 2.939
H 0.372 0.204 -2.820
C 0.276 -0.432 2.268
H 3.072 0.540 -0.472
C 0.401 1.099 -0.884
C -3.603 -1.915 -1.753
P -2.285 -0.730 -2.225
H -0.663 -1.253 -4.006
H 0.895 2.001 1.046
H 3.080 2.999 1.335
H 0.067 1.630 2.969
O 2.798 3.203 -0.706
N 0.526 -0.109 0.850
H -1.227 2.693 0.211
H -3.691 0.660 1.028

**CC=C=CCC(F)F, C6H8F2**

Rotational constants (GHz): 6.136, 0.716, 0.680

16
C6H8F2
C 1.244 1.486 -0.555
F -0.996 -3.232 1.765
C -0.886 -1.346 0.369
C -0.821 0.157 0.351
H -1.786 -1.705 -0.131
H 2.044 1.739 0.132
H 1.482 3.007 -2.047
H -1.674 0.695 0.747
H -0.055 -1.589 2.376
H 2.287 1.493 -2.427
C 1.389 1.923 -1.985
H -0.018 -1.771 -0.131
F -2.033 -1.423 2.420
C 0.214 0.826 -0.090
H 0.529 1.615 -2.574
C -0.920 -1.875 1.779

**CSC(=O)CCC(=O)NC(C)=O, C7H11NO3S**

Rotational constants (GHz): 1.199, 0.475, 0.390

23
C7H11NO3S
H 0.819 -0.652 -2.104
H -0.105 -3.001 2.637
C -0.177 -0.215 -2.026
N -0.619 -0.770 1.067
H 0.099 4.049 -1.367
C -0.084 1.163 -1.403
H -1.335 -2.018 -1.889
C -0.113 -0.881 2.368
H 1.859 4.252 -1.186
C -0.527 -1.658 0.013
H -0.536 -0.068 -3.046
O -0.927 1.615 -0.658
H -1.045 0.127 0.875
C -1.133 -1.143 -1.277
O -0.254 0.061 3.114
H 1.425 -2.345 2.128
H 0.922 3.395 0.064
S 1.346 2.066 -1.881
C 1.013 3.597 -0.998
H -2.067 -0.619 -1.083
C 0.566 -2.155 2.767
O 0.008 -2.744 0.082
H 0.867 -2.055 3.804

**N=COC(F)(F)F, C2H2F3NO**

Rotational constants (GHz): 5.437, 1.788, 1.753

9
C2H2F3NO
C 0.006 0.334 1.024
C -0.030 -0.150 -1.252
H -0.089 1.355 0.677
F -1.168 0.505 -1.469
F 0.966 0.688 -1.530
H 0.160 -0.970 2.369
O 0.046 -0.621 0.016
F 0.035 -1.176 -2.072
N 0.074 0.035 2.236